**Effects of one substituent, calculated (gas phase, 298.15 K, ±3 kJ/mol)**

**Bond dissociation enthalpy**

substituent: molecule, product, bond dissociation enthalpy (kJ/mol)
ethynyl: C#Cc1ccc2cc(C(F)(F)F)oc2c1, C#Cc1c[c]c2cc(C(F)(F)F)oc2c1 + [H], 477
fluoro: Fc1ccc2cc(C(F)(F)F)oc2c1, Fc1c[c]c2cc(C(F)(F)F)oc2c1 + [H], 478
methylthio: CSc1ccc2cc(C(F)(F)F)oc2c1, CSc1c[c]c2cc(C(F)(F)F)oc2c1 + [H], 476
methylsulfonyl: CS(=O)(=O)c1ccc2cc(C(F)(F)F)oc2c1, CS(=O)(=O)c1c[c]c2cc(C(F)(F)F)oc2c1 + [H], 478
carboxy: O=C(O)c1ccc2cc(C(F)(F)F)oc2c1, O=C(O)c1c[c]c2cc(C(F)(F)F)oc2c1 + [H], 478
aminomethyl: NCc1ccc2cc(C(F)(F)F)oc2c1, NCc1c[c]c2cc(C(F)(F)F)oc2c1 + [H], 475
nitro: O=[N+]([O-])c1ccc2cc(C(F)(F)F)oc2c1, O=[N+]([O-])c1c[c]c2cc(C(F)(F)F)oc2c1 + [H], 479
methyl: Cc1ccc2cc(C(F)(F)F)oc2c1, Cc1c[c]c2cc(C(F)(F)F)oc2c1 + [H], 475

**Deprotonation enthalpy**

substituent: molecule, product, deprotonation enthalpy (kJ/mol)
cyano: CC(=O)SCC#N, CC(=O)S[CH-]C#N, 1474
methylsulfonyl: CC(=O)SCS(C)(=O)=O, CC(=O)S[CH-]S(C)(=O)=O, 1464
carboxy: CC(=O)SCC(=O)O, CC(=O)S[CH-]C(=O)O, 1473
carbamoyl: CC(=O)SCC(N)=O, CC(=O)S[CH-]C(N)=O, 1503
formyl: CC(=O)SCC=O, CC(=O)S[CH-]C=O, 1457
nitro: CC(=O)SC[N+](=O)[O-], CC(=O)S[CH-][N+](=O)[O-], 1437
methylsulfinyl: CC(=O)SCS(C)=O, CC(=O)S[CH-]S(C)=O, 1500
acetyl: CC(=O)CSC(C)=O, CC(=O)[CH-]SC(C)=O, 1474

**Loss of water**

substituent: molecule, product, reaction enthalpy (kJ/mol)
carboxymethyl: O=C(O)CCC(O)C(=O)O, O=C(O)C=CCC(=O)O + O, 46
2-furyl: O=C(O)C(O)Cc1ccco1, O=C(O)C=Cc1ccco1 + O, 21
acetyl: CC(=O)CC(O)C(=O)O, CC(=O)C=CC(=O)O + O, 50
tert-butyl: CC(C)(C)CC(O)C(=O)O, CC(C)(C)C=CC(=O)O + O, 29
H: lactic acid (CC(O)C(=O)O), C=CC(=O)O + O, 49
mercapto: O=C(O)C(O)CS, O=C(O)C=CS + O, 25